# Effects of one substituent, computed (gas phase, 298.15 K, machine-learned potential, ±0.5 kcal/mol)

## Bond dissociation enthalpy

substituent      molecule                 product                           bond dissociation enthalpy (kcal/mol)
methylthio       CSCC(Cl)C(F)F            CS[CH]C(Cl)C(F)F + [H]            91.1
ethyl            CCCC(Cl)C(F)F            CC[CH]C(Cl)C(F)F + [H]            99.0
formyl           O=CCC(Cl)C(F)F           O=C[CH]C(Cl)C(F)F + [H]           94.1
mercapto         FC(F)C(Cl)CS             FC(F)C(Cl)[CH]S + [H]             94.2
4-methoxyphenyl  COc1ccc(CC(Cl)C(F)F)cc1  COc1ccc([CH]C(Cl)C(F)F)cc1 + [H]  88.2
H                CC(Cl)C(F)F              [CH2]C(Cl)C(F)F + [H]             102.5

substituent        molecule                 product                         bond dissociation enthalpy (kcal/mol)
dimethylphosphino  COCC(CP(C)C)(OC)OC       COC[C](OC)OC + [CH2]P(C)C       81.3
carbamoyl          COCC(CC(N)=O)(OC)OC      COC[C](OC)OC + [CH2]C(N)=O      84.6
hydroxy            COCC(CO)(OC)OC           COC[C](OC)OC + [CH2]O           83.6
H                  COCC(C)(OC)OC            COC[C](OC)OC + [CH3]            87.9
methoxycarbonyl    COCC(CC(=O)OC)(OC)OC     COC[C](OC)OC + [CH2]C(=O)OC     82.3
methylsulfonyl     COCC(CS(C)(=O)=O)(OC)OC  COC[C](OC)OC + [CH2]S(C)(=O)=O  89.0
fluoromethyl       COCC(CCF)(OC)OC          COC[C](OC)OC + [CH2]CF          87.6

## Loss of water

substituent        molecule                   product                      reaction enthalpy (kcal/mol)
chloro             COC(O)(Cl)CC=O             COC(Cl)=CC=O + O             17.8
dimethylphosphino  COC(O)(CC=O)P(C)C          COC(=CC=O)P(C)C + O          7.0
phenoxy            COC(O)(CC=O)Oc1ccccc1      COC(=CC=O)Oc1ccccc1 + O      16.0
4-cyanophenyl      COC(O)(CC=O)c1ccc(C#N)cc1  COC(=CC=O)c1ccc(C#N)cc1 + O  13.3
hydroxy            COC(O)(O)CC=O              COC(O)=CC=O + O              4.1
H                  COC(O)CC=O                 COC=CC=O + O                 10.1